## Conformers (computed, isolated molecules, atoms numbered as in the SMILES, hydrogens last, ±0.1 kcal/mol)

### CS(=O)(=O)C1CCN(C(F)(F)F)CC1

| conformer | shape | ΔE (kcal/mol) |
| --- | --- | --- |
| 1 | C1-S2-C5-C6 -64°; C7-N8-C9-F10 -64°; S2 on C5 equatorial; C9 on N8 equatorial | 0.00 |
| 2 | C1-S2-C5-C6 63°; C7-N8-C9-F10 176°; S2 on C5 equatorial; C9 on N8 equatorial | 0.04 |
| 3 | C1-S2-C5-C6 68°; C7-N8-C9-F10 -56°; S2 on C5 axial; C9 on N8 equatorial | 1.26 |
| 4 | C1-S2-C5-C6 -67°; C7-N8-C9-F10 64°; S2 on C5 axial; C9 on N8 equatorial | 3.70 |
| 5 | C1-S2-C5-C6 180°; C7-N8-C9-F10 -169° | 5.26 |

### O/N=C/[C@H]1C[C@H]2C[C@H](Oc3cccnc3)N[C@H]2CCN1

| conformer | shape | ΔE (kcal/mol) |
| --- | --- | --- |
| 1 | H21-O1-N2-C3 -180°; N2-C3-C4-C5 124°; C7-C8-O9-C10 180°; C8-O9-C10-C11 171° | 0.00 |
| 2 | H21-O1-N2-C3 -180°; N2-C3-C4-C5 125°; C7-C8-O9-C10 180°; C8-O9-C10-C11 -10° | 0.10 |
| 3 | H21-O1-N2-C3 180°; N2-C3-C4-C5 123°; C7-C8-O9-C10 81°; C8-O9-C10-C11 -5° | 0.48 |
| 4 | H21-O1-N2-C3 180°; N2-C3-C4-C5 123°; C7-C8-O9-C10 80°; C8-O9-C10-C11 178° | 0.50 |
| 5 | H21-O1-N2-C3 -178°; N2-C3-C4-C5 -136°; C7-C8-O9-C10 80°; C8-O9-C10-C11 178° | 1.07 |

### O/N=C/[C@H]1C[C@@H]2C[C@H](Oc3cccnc3)N[C@H]2CCN1

| conformer | shape | ΔE (kcal/mol) |
| --- | --- | --- |
| 1 | H21-O1-N2-C3 180°; N2-C3-C4-C5 -1°; C7-C8-O9-C10 179°; C8-O9-C10-C11 171° | 0.00 |
| 2 | H21-O1-N2-C3 -180°; N2-C3-C4-C5 1°; C7-C8-O9-C10 180°; C8-O9-C10-C11 -11° | 0.11 |
| 3 | H21-O1-N2-C3 -180°; N2-C3-C4-C5 124°; C7-C8-O9-C10 173°; C8-O9-C10-C11 -179° | 1.08 |
| 4 | H21-O1-N2-C3 180°; N2-C3-C4-C5 125°; C7-C8-O9-C10 -62°; C8-O9-C10-C11 -75° | 2.94 |

### O/N=C/[C@H]1C[C@@H]2C[C@H](Oc3cccnc3)N[C@@H]2CCN1

| conformer | shape | ΔE (kcal/mol) |
| --- | --- | --- |
| 1 | H21-O1-N2-C3 179°; N2-C3-C4-C5 123°; C7-C8-O9-C10 79°; C8-O9-C10-C11 179° | 0.00 |
| 2 | H21-O1-N2-C3 180°; N2-C3-C4-C5 123°; C7-C8-O9-C10 173°; C8-O9-C10-C11 178° | 2.09 |
| 3 | H21-O1-N2-C3 -180°; N2-C3-C4-C5 117°; C7-C8-O9-C10 174°; C8-O9-C10-C11 176° | 2.17 |
| 4 | H21-O1-N2-C3 -178°; N2-C3-C4-C5 -133°; C7-C8-O9-C10 78°; C8-O9-C10-C11 177° | 2.26 |
| 5 | H21-O1-N2-C3 -179°; N2-C3-C4-C5 -138°; C7-C8-O9-C10 170°; C8-O9-C10-C11 -2° | 2.60 |